Bond lengths and angles of CCCC(=O)SCO (computed, gas phase, atoms numbered as in the SMILES, hydrogens last)

bond: length (Å)
C1-C2: 1.522
C2-C3: 1.524
C3-C4: 1.510
C4=O5: 1.214
C4-S6: 1.765
S6-C7: 1.825
C7-O8: 1.391

angle: value (degrees)
C1-C2-C3: 112.2
C2-C3-C4: 112.1
C3-C4-O5: 123.2
C3-C4-S6: 114.6
O5-C4-S6: 122.3
C4-S6-C7: 97.2
S6-C7-O8: 113.7